Conformers, calculated (isolated molecules, atoms numbered as in the SMILES, hydrogens last, from a machine-learned potential, ±0.4 kJ/mol)

NS(=O)(=O)[C@]1(CO)CN[C@H]2CC[C@@H](CCO)NC[C@H]2C1:

conformer	shape	ΔE (kJ/mol)
1	H21-N1-S2-O3 37°; N1-S2-C5-C6 -69°; S2-C5-C6-O7 70°; C5-C6-O7-H25 179°; C12-C13-C14-C15 59°; S2 on C5 equatorial; C6 on C5 axial; C11 on C10 equatorial; C18 on C19 axial; hydrogen bond N1-H···O7 2.16 Å; hydrogen bond O16-H···N17 1.93 Å	0.00
2	H21-N1-S2-O3 -134°; N1-S2-C5-C6 -175°; S2-C5-C6-O7 79°; C5-C6-O7-H25 -62°; C12-C13-C14-C15 -168°; S2 on C5 equatorial; C6 on C5 axial; C11 on C10 equatorial; C18 on C19 axial; hydrogen bond O7-H···O4 2.13 Å	4.43
3	H21-N1-S2-O3 18°; N1-S2-C5-C6 -54°; S2-C5-C6-O7 84°; C5-C6-O7-H25 -60°; C12-C13-C14-C15 -175°; S2 on C5 equatorial; C6 on C5 axial; C11 on C10 equatorial; C18 on C19 axial	5.82
4	H21-N1-S2-O3 -3°; N1-S2-C5-C6 65°; S2-C5-C6-O7 77°; C5-C6-O7-H25 -60°; C12-C13-C14-C15 68°; S2 on C5 equatorial; C6 on C5 axial; C11 on C10 equatorial; C18 on C19 axial; hydrogen bond O7-H···O3 2.07 Å	9.02
5	H21-N1-S2-O3 -39°; N1-S2-C5-C6 -75°; S2-C5-C6-O7 69°; C5-C6-O7-H25 179°; C12-C13-C14-C15 -172°; S2 on C5 equatorial; C6 on C5 axial; C11 on C10 equatorial; C18 on C19 axial; hydrogen bond O16-H···N17 1.95 Å	10.00

NS(=O)(=O)[C@]1(CO)CN[C@@H]2CC[C@H](CCO)NC[C@H]2C1:

conformer	shape	ΔE (kJ/mol)
1	H21-N1-S2-O3 31°; N1-S2-C5-C6 39°; S2-C5-C6-O7 40°; C5-C6-O7-H25 42°; C12-C13-C14-C15 169°; S2 on C5 axial; C6 on C5 equatorial; C11 on C10 equatorial; C18 on C19 equatorial; hydrogen bond N9-H···O3 2.26 Å; hydrogen bond O16-H···N17 1.98 Å	0.00
2	H21-N1-S2-O3 134°; N1-S2-C5-C6 -68°; S2-C5-C6-O7 -72°; C5-C6-O7-H25 58°; C12-C13-C14-C15 169°; S2 on C5 axial; C6 on C5 equatorial; C11 on C10 equatorial; C18 on C19 equatorial; hydrogen bond O7-H···O3 1.98 Å	2.51
3	H21-N1-S2-O3 -6°; N1-S2-C5-C6 48°; S2-C5-C6-O7 -81°; C5-C6-O7-H25 60°; C12-C13-C14-C15 57°; S2 on C5 axial; C6 on C5 equatorial; C11 on C10 equatorial; C18 on C19 equatorial; hydrogen bond N9-H···O3 2.25 Å	9.78
4	H21-N1-S2-O3 8°; N1-S2-C5-C6 -68°; S2-C5-C6-O7 -72°; C5-C6-O7-H25 58°; C12-C13-C14-C15 163°; S2 on C5 axial; C6 on C5 equatorial; C11 on C10 equatorial; C18 on C19 equatorial; hydrogen bond O7-H···O3 1.98 Å; hydrogen bond N17-H···O16 2.12 Å	11.47
5	H21-N1-S2-O3 -2°; N1-S2-C5-C6 -175°; S2-C5-C6-O7 75°; C5-C6-O7-H25 -58°; C12-C13-C14-C15 -57°; hydrogen bond O7-H···O4 2.10 Å; hydrogen bond O16-H···N17 1.95 Å	11.49

NS(=O)(=O)[C@]1(COc2nnc3c(n2)NC3)CCC[C@H]2CCCC[C@H]21:

conformer	shape	ΔE (kJ/mol)
1	H25-N1-S2-O3 94°; N1-S2-C5-C6 -79°; S2-C5-C6-O7 63°; C5-C6-O7-C8 -179°; C6-O7-C8-N9 -7°; S2 on C5 axial; C6 on C5 equatorial; C20 on C19 equatorial; C23 on C24 axial; C18 on C19 axial; C5 on C24 equatorial	0.00
2	H25-N1-S2-O3 24°; N1-S2-C5-C6 52°; S2-C5-C6-O7 76°; C5-C6-O7-C8 -110°; C6-O7-C8-N9 -177°; S2 on C5 axial; C6 on C5 equatorial; C20 on C19 equatorial; C23 on C24 axial; C18 on C19 axial; C5 on C24 equatorial; hydrogen bond N1-H···N13 2.18 Å	11.84
3	H25-N1-S2-O3 124°; N1-S2-C5-C6 -51°; S2-C5-C6-O7 -157°; C5-C6-O7-C8 -177°; C6-O7-C8-N9 0°; S2 on C5 axial; C6 on C5 equatorial; C20 on C19 equatorial; C23 on C24 axial; C18 on C19 axial; C5 on C24 equatorial	11.93
4	H25-N1-S2-O3 -2°; N1-S2-C5-C6 64°; S2-C5-C6-O7 -162°; C5-C6-O7-C8 -178°; C6-O7-C8-N9 178°; S2 on C5 axial; C6 on C5 equatorial; C20 on C19 equatorial; C23 on C24 axial; C18 on C19 axial; C5 on C24 equatorial	21.55
5	H25-N1-S2-O3 128°; N1-S2-C5-C6 -154°; S2-C5-C6-O7 -57°; C5-C6-O7-C8 180°; C6-O7-C8-N9 2°; S2 on C5 axial; C6 on C5 equatorial; C20 on C19 equatorial; C23 on C24 axial; C18 on C19 axial; C5 on C24 equatorial	28.29

NS(=O)(=O)[C@]1(COc2nnc3c(n2)NC3)CCC[C@H]2CCCC[C@@H]21:

conformer	shape	ΔE (kJ/mol)
1	H25-N1-S2-O3 26°; N1-S2-C5-C6 84°; S2-C5-C6-O7 -57°; C5-C6-O7-C8 120°; C6-O7-C8-N9 -145°; S2 on C5 axial; C6 on C5 equatorial; C20 on C19 equatorial; C23 on C24 equatorial; C18 on C19 equatorial; C5 on C24 equatorial; hydrogen bond N1-H···N9 2.10 Å	0.00
2	H25-N1-S2-O3 -105°; N1-S2-C5-C6 59°; S2-C5-C6-O7 66°; C5-C6-O7-C8 -102°; C6-O7-C8-N9 -5°; S2 on C5 axial; C6 on C5 equatorial; C20 on C19 equatorial; C23 on C24 equatorial; C18 on C19 equatorial; C5 on C24 equatorial; hydrogen bond N1-H···N9 2.12 Å	5.59
3	H25-N1-S2-O3 170°; N1-S2-C5-C6 -61°; S2-C5-C6-O7 59°; C5-C6-O7-C8 180°; C6-O7-C8-N9 -6°; S2 on C5 axial; C6 on C5 equatorial; C20 on C19 equatorial; C23 on C24 equatorial; C18 on C19 equatorial; C5 on C24 equatorial	9.89
4	H25-N1-S2-O3 -20°; N1-S2-C5-C6 -30°; S2-C5-C6-O7 -54°; C5-C6-O7-C8 -177°; C6-O7-C8-N9 3°; S2 on C5 axial; C6 on C5 equatorial; C20 on C19 equatorial; C23 on C24 equatorial; C18 on C19 equatorial; C5 on C24 equatorial	13.01
5	H25-N1-S2-O3 104°; N1-S2-C5-C6 -32°; S2-C5-C6-O7 -45°; C5-C6-O7-C8 -100°; C6-O7-C8-N9 -3°; S2 on C5 axial; C6 on C5 equatorial; C20 on C19 equatorial; C23 on C24 equatorial; C18 on C19 equatorial; C5 on C24 equatorial	13.62

NS(=O)(=O)[C@]1(COc2nnc3c(n2)NC3)CCC[C@@H]2CCCC[C@@H]21:

conformer	shape	ΔE (kJ/mol)
1	H25-N1-S2-O3 20°; N1-S2-C5-C6 38°; S2-C5-C6-O7 38°; C5-C6-O7-C8 92°; C6-O7-C8-N9 5°; S2 on C5 equatorial; C6 on C5 axial; C20 on C19 equatorial; C23 on C24 axial; C18 on C19 axial; C5 on C24 equatorial	0.00
2	H25-N1-S2-O3 20°; N1-S2-C5-C6 37°; S2-C5-C6-O7 38°; C5-C6-O7-C8 93°; C6-O7-C8-N9 5°; S2 on C5 equatorial; C6 on C5 axial; C20 on C19 equatorial; C23 on C24 axial; C18 on C19 axial; C5 on C24 equatorial	0.99
3	H25-N1-S2-O3 25°; N1-S2-C5-C6 53°; S2-C5-C6-O7 70°; C5-C6-O7-C8 -103°; C6-O7-C8-N9 -6°; hydrogen bond N1-H···N9 2.08 Å	10.81
4	H25-N1-S2-O3 1°; N1-S2-C5-C6 -71°; S2-C5-C6-O7 -176°; C5-C6-O7-C8 -175°; C6-O7-C8-N9 1°; S2 on C5 equatorial; C6 on C5 axial; C20 on C19 equatorial; C23 on C24 axial; C18 on C19 axial; C5 on C24 equatorial	19.76
5	H25-N1-S2-O3 -128°; N1-S2-C5-C6 55°; S2-C5-C6-O7 179°; C5-C6-O7-C8 -107°; C6-O7-C8-N9 -7°	27.65

NS(=O)(=O)[C@]1(CSc2cnccn2)CCNC[C@H]1C(F)F:

conformer	shape	ΔE (kJ/mol)
1	H22-N1-S2-O3 -19°; N1-S2-C5-C6 -39°; S2-C5-C6-S7 -58°; C5-C6-S7-C8 -165°; C6-S7-C8-C9 -177°; S2 on C5 equatorial; C6 on C5 axial; C19 on C18 equatorial	0.00
2	H22-N1-S2-O3 -9°; N1-S2-C5-C6 -47°; S2-C5-C6-S7 -69°; C5-C6-S7-C8 -130°; C6-S7-C8-C9 -173°; S2 on C5 equatorial; C6 on C5 axial; C19 on C18 equatorial	0.39
3	H22-N1-S2-O3 -26°; N1-S2-C5-C6 -54°; S2-C5-C6-S7 -74°; C5-C6-S7-C8 104°; C6-S7-C8-C9 -179°; S2 on C5 axial; C6 on C5 equatorial; C19 on C18 axial; hydrogen bond N1-H···N13 2.02 Å	3.70
4	H22-N1-S2-O3 2°; N1-S2-C5-C6 61°; S2-C5-C6-S7 -168°; C5-C6-S7-C8 96°; C6-S7-C8-C9 -175°; S2 on C5 axial; C6 on C5 equatorial; C19 on C18 axial	3.94
5	H22-N1-S2-O3 14°; N1-S2-C5-C6 -39°; S2-C5-C6-S7 -63°; C5-C6-S7-C8 -163°; C6-S7-C8-C9 178°; S2 on C5 equatorial; C6 on C5 axial; C19 on C18 equatorial	6.23